**Conformers of COC(=O)[C@H]1CC[C@](/C=N/O)(CCCC2CCC2)[C@@H](C(N)=O)[C@H]1Cl (calculated, isolated molecules, atoms numbered as in the SMILES, hydrogens last, ±0.1 kcal/mol)**

conformer: shape | energy above the lowest (kcal/mol)
1: C1-O2-C3-O4 1°; O2-C3-C5-C6 6°; C7-C8-C9-N10 -12°; C9-N10-O11-H34 -179°; C7-C8-C12-C13 56°; C3 on C5 equatorial; C9 on C8 axial; C12 on C8 equatorial; C20 on C19 equatorial; Cl24 on C23 axial | 0.00
2: C1-O2-C3-O4 2°; O2-C3-C5-C6 -6°; C7-C8-C9-N10 -150°; C9-N10-O11-H34 -177°; C7-C8-C12-C13 -73°; C3 on C5 equatorial; C9 on C8 axial; C12 on C8 equatorial; C20 on C19 equatorial; Cl24 on C23 axial; hydrogen bond N21-H···N10 2.00 Å | 1.21
3: C1-O2-C3-O4 2°; O2-C3-C5-C6 -3°; C7-C8-C9-N10 -107°; C9-N10-O11-H34 175°; C7-C8-C12-C13 44°; C3 on C5 equatorial; C9 on C8 axial; C12 on C8 equatorial; C20 on C19 equatorial; Cl24 on C23 axial | 4.62
4: C1-O2-C3-O4 -4°; O2-C3-C5-C6 174°; C7-C8-C9-N10 -6°; C9-N10-O11-H34 -180°; C7-C8-C12-C13 73° | 4.75